Relaxed molecules: calculated positions (Å); atoms in the order of the SMILES, hydrogens last

{"atoms": ["C", "C", "C", "C", "C", "C", "C", "C", "C", "C", "C", "H", "H", "H", "H", "H", "H", "H", "H", "H", "H", "H", "H"],
 "positions": [[-0.947, -4.047, -1.933], [-0.768, -2.86, -1.828], [-0.547, -1.414, -1.684], [0.924, -1.109, -1.579], [1.462, -0.432, -0.567], [0.687, 0.121, 0.59], [0.922, 1.641, 0.716], [0.365, 2.209, 1.983], [-0.593, 3.132, 2.043], [-0.772, -0.196, 0.49], [-1.327, -0.871, -0.516], [-1.107, -5.092, -2.026], [-0.931, -0.949, -2.6], [1.551, -1.48, -2.38], [2.531, -0.251, -0.564], [1.077, -0.333, 1.51], [2.0, 1.819, 0.684], [0.481, 2.143, -0.147], [0.78, 1.818, 2.907], [-1.033, 3.54, 1.142], [-0.959, 3.505, 2.989], [-1.405, 0.167, 1.291], [-2.392, -1.064, -0.519]]}

SMILES: C#C[C@@H]1C=C[C@@H](CC=C)C=C1

{"atoms": ["O", "B", "O", "C", "N", "C", "C", "C", "C", "C", "C", "C", "H", "H", "H", "H", "H", "H", "H", "H", "H", "H"],
 "positions": [[2.228, -0.5, 1.553], [1.964, 0.69, 0.946], [2.756, 1.764, 1.184], [0.753, 0.885, -0.054], [0.719, 2.148, -0.534], [-0.24, 2.494, -1.389], [-1.21, 1.603, -1.826], [-1.18, 0.303, -1.344], [-0.197, -0.08, -0.433], [-0.144, -1.457, 0.13], [-0.922, -1.777, 1.379], [-1.32, -2.387, 0.065], [3.0, -0.423, 2.119], [2.409, 2.5, 0.659], [-0.226, 3.518, -1.74], [-1.963, 1.92, -2.531], [-1.913, -0.415, -1.682], [0.83, -1.921, 0.081], [-0.44, -2.398, 2.119], [-1.556, -0.996, 1.773], [-1.115, -3.435, -0.094], [-2.237, -2.037, -0.382]]}

SMILES: OB(O)c1ncccc1C1CC1

{"atoms": ["N", "C", "C", "C", "O", "C", "C", "C", "C", "Cl", "C", "C", "H", "H", "H", "H", "H", "H", "H", "H", "H", "H"],
 "positions": [[-2.011, 0.159, -0.893], [-0.97, -0.618, -0.222], [-1.341, -0.755, 1.251], [-2.59, -1.552, 1.496], [-3.248, -2.077, 0.629], [0.364, 0.073, -0.352], [0.464, 1.461, -0.252], [1.699, 2.093, -0.326], [2.844, 1.327, -0.501], [4.387, 2.11, -0.6], [2.772, -0.054, -0.606], [1.528, -0.671, -0.534], [-2.862, -0.388, -0.915], [-1.742, 0.331, -1.853], [-0.87, -1.629, -0.635], [-0.533, -1.235, 1.812], [-1.477, 0.235, 1.696], [-2.893, -1.647, 2.554], [-0.436, 2.046, -0.124], [1.778, 3.168, -0.252], [3.673, -0.631, -0.751], [1.464, -1.748, -0.623]]}

SMILES: N[C@H](CC=O)c1ccc(Cl)cc1

{"atoms": ["C", "O", "C", "C", "C", "C", "O", "C", "O", "C", "C", "N", "H", "H", "H", "H", "H", "H", "H", "H", "H", "H", "H", "H", "H"],
 "positions": [[-0.322, 0.456, -2.657], [0.343, 0.642, -1.422], [-0.308, 1.624, -0.64], [0.319, 1.669, 0.742], [-0.042, 0.508, 1.654], [0.593, 0.628, 3.019], [0.461, -0.721, 1.079], [-0.35, -1.359, 0.231], [-1.518, -1.138, 0.069], [0.441, -2.439, -0.479], [-0.311, -3.05, -1.569], [-0.874, -3.532, -2.455], [0.235, -0.288, -3.219], [-0.352, 1.39, -3.227], [-1.342, 0.098, -2.496], [-1.376, 1.39, -0.565], [-0.208, 2.6, -1.127], [1.405, 1.724, 0.64], [-0.009, 2.587, 1.235], [-1.125, 0.418, 1.734], [0.324, -0.223, 3.642], [0.253, 1.539, 3.51], [1.678, 0.667, 2.931], [1.352, -1.987, -0.869], [0.733, -3.2, 0.243]]}

SMILES: COCC[C@H](C)OC(=O)CC#N

{"atoms": ["C", "C", "C", "C", "O", "C", "C", "C", "H", "H", "H", "H", "H", "H", "H", "H", "H", "H"],
 "positions": [[0.678, 3.396, -0.139], [-0.122, 2.403, 0.24], [0.368, 1.044, 0.616], [-0.361, -0.085, -0.084], [-1.327, 0.108, -0.792], [0.164, -1.451, 0.167], [0.024, -2.453, -0.958], [-0.851, -2.572, 0.236], [1.75, 3.26, -0.207], [0.285, 4.368, -0.397], [-1.192, 2.559, 0.283], [1.438, 0.943, 0.419], [0.242, 0.866, 1.691], [1.036, -1.525, 0.799], [-0.425, -2.07, -1.861], [0.829, -3.16, -1.082], [-0.654, -3.361, 0.945], [-1.881, -2.269, 0.122]]}

SMILES: C=CCC(=O)C1CC1

{"atoms": ["N", "C", "C", "C", "C", "N", "O", "H", "H", "H", "H", "H", "H"],
 "positions": [[1.502, -0.643, 2.52], [0.757, 0.009, 1.925], [-0.177, 0.809, 1.13], [-0.012, 0.558, -0.371], [-0.273, -0.889, -0.723], [-0.164, -1.228, -2.167], [0.134, -0.292, -2.867], [-1.19, 0.564, 1.451], [-0.009, 1.859, 1.359], [0.992, 0.839, -0.684], [-0.704, 1.203, -0.91], [-1.278, -1.216, -0.441], [0.42, -1.573, -0.226]]}

SMILES: N#CCCCN=O